One bond to hydrogen stretched or pressed, calculated positions (Å) and forces (eV/Å, ±0.009). Atoms in the order of the SMILES, hydrogens last

molecule,bond,relaxed length (Å),length (Å),"force on H, away from its neighbour (eV/Å)",energy above the relaxed shape (eV)
CCCNC(C)=O,C1–H8,1.091,0.961,6.266,0.358

CCCNC(C)=O

Positions:
C1 0.404 -1.407 2.470
C2 -0.258 -0.839 1.223
C3 0.760 -0.585 0.120
N4 0.172 -0.007 -1.073
C5 -0.093 1.323 -1.153
C6 -0.803 1.776 -2.404
O7 0.219 2.101 -0.267
H8 0.835 -2.245 2.282
H9 -0.325 -1.576 3.260
H10 1.160 -0.722 2.852
H11 -0.752 0.105 1.452
H12 -1.023 -1.526 0.855
H13 1.257 -1.513 -0.163
H14 1.518 0.109 0.477
H15 -0.172 -0.610 -1.797
H16 -0.309 2.668 -2.780
H17 -0.825 1.016 -3.183
H18 -1.825 2.045 -2.144

Forces:
C1 -2.650 5.178 1.185
C2 -0.043 0.090 0.035
C3 -0.017 -0.001 -0.002
N4 -0.009 0.008 -0.025
C5 0.023 -0.013 0.035
C6 -0.015 -0.004 -0.031
O7 -0.006 0.002 -0.009
H8 2.797 -5.466 -1.250
H9 -0.042 0.098 0.030
H10 -0.057 0.101 0.030
H11 -0.015 0.001 -0.025
H12 0.002 -0.002 0.002
H13 0.008 -0.005 -0.008
H14 0.012 0.009 0.006
H15 0.005 -0.004 0.011
H16 0.007 -0.001 0.001
H17 0.002 0.005 0.010
H18 -0.001 0.003 0.004